Bonds broken and formed (computed, isolated molecules, 298.15 K, bond dissociation enthalpies in kJ/mol, machine-learned potential, ±3 kJ/mol)

CC(C)(C)c1ccc2ccc(Br)cc2n1 + C -> Cc1ccc2ccc(Br)cc2n1 + CC(C)C
Broken: C-C in CC(C)(C)c1ccc2ccc(Br)cc2n1 398.2, C-H in C 438.0
Formed: C-C in Cc1ccc2ccc(Br)cc2n1 416.3, C-H in CC(C)C 404.9
ΔH = 836.2 - 821.2 = 15.0 kJ/mol

CC(C)(C)c1ccc2ccc(C(=O)O)nc2c1 + C -> COC(=O)c1ccc2ccc(C(C)(C)C)cc2n1 + [H][H]
Broken: O-H in CC(C)(C)c1ccc2ccc(C(=O)O)nc2c1 472.1, C-H in C 438.0
Formed: O-C in COC(=O)c1ccc2ccc(C(C)(C)C)cc2n1 364.7, H-H in [H][H] 435.4
ΔH = 910.1 - 800.1 = 110.0 kJ/mol

CC(C)(C)c1ccc2ccc(C(C)(C)C)nc2c1 + S -> CC(C)(C)c1ccc2ccc(S)cc2n1 + CC(C)C
Broken: C-C in CC(C)(C)c1ccc2ccc(C(C)(C)C)nc2c1 414.0, S-H in S 380.5
Formed: C-S in CC(C)(C)c1ccc2ccc(S)cc2n1 368.4, C-H in CC(C)C 404.9
ΔH = 794.5 - 773.3 = 21.2 kJ/mol

CC(C)(C)c1ccc2ccc(C(F)(F)F)cc2n1 + N -> CN + CC(C)c1ccc2ccc(C(F)(F)F)cc2n1
Broken: C-C in CC(C)(C)c1ccc2ccc(C(F)(F)F)cc2n1 315.2, N-H in N 448.6
Formed: C-N in CN 352.4, C-H in CC(C)c1ccc2ccc(C(F)(F)F)cc2n1 359.3
ΔH = 763.8 - 711.7 = 52.1 kJ/mol

CC(C)(C)c1ccc2ccc(C(N)=O)cc2n1 + O -> NC(=O)O + CC(C)(C)c1ccc2ccccc2n1
Broken: C-C in CC(C)(C)c1ccc2ccc(C(N)=O)cc2n1 422.3, O-H in O 496.4
Formed: C-O in NC(=O)O 457.1, C-H in CC(C)(C)c1ccc2ccccc2n1 471.3
ΔH = 918.7 - 928.4 = -9.7 kJ/mol

CC(C)(C)c1ccc2ccc(C(N)=O)nc2c1 + C -> CC(N)=O + CC(C)(C)c1ccc2cccnc2c1
Broken: C-C in CC(C)(C)c1ccc2ccc(C(N)=O)nc2c1 414.4, C-H in C 438.0
Formed: C-C in CC(N)=O 366.9, C-H in CC(C)(C)c1ccc2cccnc2c1 443.7
ΔH = 852.4 - 810.6 = 41.8 kJ/mol